**Electron affinities of radicals, computed (isolated molecules, 298.15 K, ±2 kJ/mol)**

{"radical": "COC(=O)c1ccc([CH]C(C)=O)[nH]1", "anion": "COC(=O)c1ccc([CH-]C(C)=O)[nH]1", "electron_affinity_kj_per_mol": 217}
{"radical": "[CH2]C(=O)Cc1ccc(C(=O)OC)[nH]1", "anion": "[CH2-]C(=O)Cc1ccc(C(=O)OC)[nH]1", "electron_affinity_kj_per_mol": 248}
{"radical": "COC(=O)c1ccc(C[O])[nH]1", "anion": "COC(=O)c1ccc(C[O-])[nH]1", "electron_affinity_kj_per_mol": 254}
{"radical": "COC(=O)C1=CC=C(C(C)(C)C)[N]1", "anion": "COC(=O)c1ccc(C(C)(C)C)[n-]1", "electron_affinity_kj_per_mol": 265}
{"radical": "COC(=O)C1=CC=C(CC(C)=O)[N]1", "anion": "COC(=O)c1ccc(CC(C)=O)[n-]1", "electron_affinity_kj_per_mol": 290}
{"radical": "COC(=O)C1=CC=C(Cl)[N]1", "anion": "COC(=O)c1ccc(Cl)[n-]1", "electron_affinity_kj_per_mol": 293}
{"radical": "COC(=O)C1=CC=C(CO)[N]1", "anion": "COC(=O)c1ccc(CO)[n-]1", "electron_affinity_kj_per_mol": 297}